Bonds broken and formed, computed (isolated molecules, 298.15 K, bond dissociation enthalpies in kJ/mol, ±1.6 kJ/mol):

CBBr + water (O) -> CBO + hydrogen bromide (Br): ΔH -54.0 kJ/mol
  broken: B-Br in CBBr 448.8, O-H in water (O) 496.4
  formed: B-O in CBO 634.5, Br-H in hydrogen bromide (Br) 364.7